**Electron affinities of radicals (calculated, gas phase, 298.15 K, ±0.02 eV)**

radical: anion | electron affinity (eV)
CC(=O)CC[C](C#N)CO: CC(=O)CC[C-](C#N)CO | 1.712
[CH2]C(=O)CCC(C#N)CO: [CH2-]C(=O)CCC(C#N)CO | 2.687
CC(=O)[CH]CC(C#N)CO: CC(=O)[CH-]CC(C#N)CO | 2.698
CC(=O)CCC(C#N)C[O]: CC(=O)CCC(C#N)C[O-] | 2.851